Computed enthalpies of homolysis (gas phase, 298.15 K, some bonds left out, from a machine-learned potential, ±0.02 eV):

Cc1cc(C(=O)O)on1:

{"bond": "C-H", "radicals_formed": "Cc1[c]c(C(=O)O)on1 + [H] (hydrogen atom)", "enthalpy_of_homolysis_ev": 5.293}
{"bond": "C-C", "radicals_formed": "[CH3] (methyl radical) + O=C(O)c1c[c]no1", "enthalpy_of_homolysis_ev": 4.818}
{"bond": "C-O", "radicals_formed": "Cc1cc([C]=O)on1 + [OH] (hydroxyl radical)", "enthalpy_of_homolysis_ev": 4.754}
{"bond": "C-C", "radicals_formed": "Cc1c[c]on1 + O=[C]O", "enthalpy_of_homolysis_ev": 4.699}
{"bond": "C-H", "radicals_formed": "[CH2]c1cc(C(=O)O)on1 + [H] (hydrogen atom)", "enthalpy_of_homolysis_ev": 4.068}

N#CC1=CC(F)C1:

{"bond": "C-C", "radicals_formed": "[C]#N + FC1C=[C]C1", "enthalpy_of_homolysis_ev": 5.764}
{"bond": "C-H", "radicals_formed": "N#CC1=[C]C(F)C1 + [H] (hydrogen atom)", "enthalpy_of_homolysis_ev": 4.973}
{"bond": "C-F", "radicals_formed": "N#CC1=C[CH]C1 + [F] (fluorine atom)", "enthalpy_of_homolysis_ev": 4.343}
{"bond": "C-H", "radicals_formed": "N#CC1=CC(F)[CH]1 + [H] (hydrogen atom)", "enthalpy_of_homolysis_ev": 4.070}
{"bond": "C-H", "radicals_formed": "N#CC1=C[C](F)C1 + [H] (hydrogen atom)", "enthalpy_of_homolysis_ev": 3.797}

CC(=C=O)c1ccc(C(F)(F)F)cc1:

{"bond": "C-F", "radicals_formed": "CC(=C=O)c1ccc([C](F)F)cc1 + [F] (fluorine atom)", "enthalpy_of_homolysis_ev": 5.144}
{"bond": "C-H", "radicals_formed": "CC(=C=O)c1c[c]c(C(F)(F)F)cc1 + [H] (hydrogen atom)", "enthalpy_of_homolysis_ev": 4.944}
{"bond": "C-H", "radicals_formed": "CC(=C=O)c1[c]cc(C(F)(F)F)cc1 + [H] (hydrogen atom)", "enthalpy_of_homolysis_ev": 4.905}
{"bond": "C-C", "radicals_formed": "CC(=C=O)c1cc[c]cc1 + F[C](F)F", "enthalpy_of_homolysis_ev": 4.835}
{"bond": "C-C", "radicals_formed": "C[C]=C=O + FC(F)(F)c1cc[c]cc1", "enthalpy_of_homolysis_ev": 4.588}
{"bond": "C-H", "radicals_formed": "[CH2]C(=C=O)c1ccc(C(F)(F)F)cc1 + [H] (hydrogen atom)", "enthalpy_of_homolysis_ev": 3.990}
{"bond": "C-C", "radicals_formed": "[CH3] (methyl radical) + O=C=[C]c1ccc(C(F)(F)F)cc1", "enthalpy_of_homolysis_ev": 3.751}